**Heats of reaction (calculated, isolated molecules, 298.15 K, ±0.03 eV)**

reaction: type; heat of reaction (eV); ΔG (eV)
C#CCC(=O)NCC(F)(F)F + hydrogen ([H][H]) ⇌ C=CCC(=O)NCC(F)(F)F: hydrogenation of the C#C bond to C=C; -1.743; -1.359
C#CCC(=O)NCC(F)(F)F + chlorine (ClCl) ⇌ C#CC(Cl)C(=O)NCC(F)(F)F + hydrogen chloride (Cl): chlorination of a saturated carbon; -0.950; -0.917
C#CCC(=O)NCC(F)(F)F + methane (C) ⇌ C#CCC(=O)NCC + fluoroform (FC(F)F): exchange of groups with methane; 0.299; 0.215
C#CCC(=O)NCC(F)(F)F + water (O) ⇌ carboxymethylacetylene (C#CCC(=O)O) + NCC(F)(F)F: hydrolysis of the C(=O)-N bond; 0.291; 0.223
C#CCC(=O)NCC(F)(F)F + methane (C) ⇌ acetylene (C#C) + CCC(=O)NCC(F)(F)F: exchange of groups with methane; 0.303; 0.285
C#CCC(=O)NCC(F)(F)F + chlorine (ClCl) ⇌ C#CCC(=O)NC(Cl)C(F)(F)F + hydrogen chloride (Cl): chlorination of a saturated carbon; -1.118; -1.083
CC(=O)Nc1cccc2cc(Cl)[nH]c12 + nitric acid (O[N+](=O)[O-]) ⇌ CC(=O)Nc1cc([N+](=O)[O-])cc2cc(Cl)[nH]c12 + water (O): nitration of the aromatic ring with nitric acid; -1.382; -1.319
CC(=O)Nc1cccc2cc(Cl)[nH]c12 + chlorine (ClCl) ⇌ O=C(CCl)Nc1cccc2cc(Cl)[nH]c12 + hydrogen chloride (Cl): chlorination of a saturated carbon; -1.154; -1.100
CC(=O)Nc1cccc2cc(Cl)[nH]c12 + chlorine (ClCl) ⇌ CC(=O)Nc1cccc2c(Cl)c(Cl)[nH]c12 + hydrogen chloride (Cl): chlorination of the aromatic ring; -1.166; -1.147
CC(=O)Nc1cccc2cc(Cl)[nH]c12 + chlorine (ClCl) ⇌ CC(=O)Nc1cc(Cl)cc2cc(Cl)[nH]c12 + hydrogen chloride (Cl): chlorination of the aromatic ring; -1.258; -1.239
CC(=O)Nc1cccc2cc(Cl)[nH]c12 + nitric acid (O[N+](=O)[O-]) ⇌ CC(=O)Nc1c([N+](=O)[O-])ccc2cc(Cl)[nH]c12 + water (O): nitration of the aromatic ring with nitric acid; -1.377; -1.296
CC(=O)Nc1cccc2cc(Cl)[nH]c12 + water (O) ⇌ acetic acid (CC(=O)O) + Nc1cccc2cc(Cl)[nH]c12: hydrolysis of the C(=O)-N bond; 0.227; 0.142
CC(=O)Nc1cccc2cc(Cl)[nH]c12 + methane (C) ⇌ ethane (CC) + O=CNc1cccc2cc(Cl)[nH]c12: exchange of groups with methane; 0.389; 0.381